Distorted molecules: calculated positions (Å) and forces (eV/Å, ±0.009); atoms in the order of the SMILES, hydrogens last

CC(C)C=C=Cc1cccs1

Energy above the relaxed shape: 2.303 eV

| atom | x (Å) | y (Å) | z (Å) | Fx (eV/Å) | Fy (eV/Å) | Fz (eV/Å) |
| --- | --- | --- | --- | --- | --- | --- |
| C1 | 1.430 | -0.975 | -1.872 | -0.012 | 0.002 | 0.004 |
| C2 | 0.416 | -2.043 | -1.498 | 0.090 | -0.093 | 0.116 |
| C3 | -0.813 | -1.974 | -2.403 | -0.010 | -0.011 | 0.013 |
| C4 | -0.020 | -1.945 | -0.056 | -0.081 | -0.676 | -0.416 |
| C5 | 0.347 | -1.006 | 0.776 | -2.273 | -6.777 | -5.594 |
| C6 | 0.426 | 0.004 | 1.398 | 8.140 | 3.445 | 8.457 |
| C7 | -0.036 | 1.229 | 1.709 | -2.926 | 3.232 | -0.589 |
| C8 | 0.236 | 2.260 | 2.571 | 0.356 | -0.291 | 0.145 |
| C9 | -0.668 | 3.348 | 2.437 | 0.014 | -0.130 | -0.067 |
| C10 | -1.609 | 3.123 | 1.475 | -0.179 | -0.024 | -0.180 |
| S11 | -1.404 | 1.594 | 0.726 | -0.693 | 0.974 | -0.022 |
| H12 | 2.321 | -1.035 | -1.248 | 0.009 | -0.003 | 0.006 |
| H13 | 1.001 | 0.020 | -1.747 | -0.006 | 0.012 | -0.005 |
| H14 | 1.730 | -1.087 | -2.914 | 0.006 | 0.010 | -0.005 |
| H15 | 0.877 | -3.027 | -1.627 | 0.014 | 0.002 | -0.060 |
| H16 | -1.285 | -0.994 | -2.321 | -0.004 | 0.001 | 0.001 |
| H17 | -0.532 | -2.133 | -3.444 | 0.004 | 0.007 | 0.008 |
| H18 | -1.551 | -2.729 | -2.132 | 0.001 | -0.001 | 0.004 |
| H19 | -0.711 | -2.707 | 0.296 | 0.090 | -0.055 | 0.004 |
| H20 | 1.561 | -0.140 | 2.221 | -2.574 | 0.347 | -1.855 |
| H21 | 1.056 | 2.230 | 3.274 | 0.000 | -0.020 | -0.012 |
| H22 | -0.623 | 4.250 | 3.026 | 0.033 | -0.008 | 0.018 |
| H23 | -2.410 | 3.772 | 1.164 | 0.000 | 0.061 | 0.030 |

COCCSCc1cccs1

Energy above the relaxed shape: 0.340 eV

| atom | x (Å) | y (Å) | z (Å) | Fx (eV/Å) | Fy (eV/Å) | Fz (eV/Å) |
| --- | --- | --- | --- | --- | --- | --- |
| C1 | 2.336 | -1.666 | 1.819 | -0.415 | 1.175 | -0.130 |
| O2 | 1.184 | -1.036 | 1.238 | 1.088 | -0.262 | -0.150 |
| C3 | 0.293 | -0.612 | 2.226 | -2.472 | -2.337 | -1.824 |
| C4 | -0.908 | 0.068 | 1.547 | 0.228 | -1.559 | 0.895 |
| S5 | -1.933 | -1.014 | 0.530 | 0.344 | -0.171 | -0.392 |
| C6 | -0.926 | -1.100 | -1.024 | 0.627 | 0.691 | 0.979 |
| C7 | -0.685 | 0.265 | -1.603 | 0.639 | -0.420 | -0.051 |
| C8 | -1.593 | 1.121 | -2.157 | 1.163 | 0.631 | -0.271 |
| C9 | -0.986 | 2.295 | -2.673 | 1.260 | 1.213 | 0.483 |
| C10 | 0.389 | 2.369 | -2.420 | -0.784 | -0.346 | -0.626 |
| S11 | 0.938 | 0.919 | -1.695 | -0.760 | -0.152 | 0.220 |
| H12 | 3.017 | -1.909 | 1.013 | -0.024 | -0.111 | -0.059 |
| H13 | 2.841 | -0.975 | 2.521 | -0.185 | -0.251 | -0.271 |
| H14 | 2.021 | -2.541 | 2.357 | -0.005 | -0.580 | 0.250 |
| H15 | -0.080 | -1.498 | 2.785 | 0.149 | 0.381 | -0.083 |
| H16 | 0.740 | 0.029 | 2.878 | 1.396 | 2.025 | 1.947 |
| H17 | -1.579 | 0.403 | 2.329 | -0.092 | 0.348 | 0.056 |
| H18 | -0.564 | 0.860 | 0.946 | 0.272 | 1.237 | -0.637 |
| H19 | -1.525 | -1.689 | -1.685 | -0.321 | -0.433 | -0.426 |
| H20 | 0.029 | -1.605 | -0.803 | -0.550 | 0.183 | -0.123 |
| H21 | -2.634 | 0.964 | -2.195 | -0.940 | -0.367 | 0.013 |
| H22 | -1.494 | 3.165 | -3.094 | -0.056 | -0.535 | 0.042 |
| H23 | 1.115 | 3.138 | -2.705 | -0.562 | -0.361 | 0.158 |

CS[C@@H]1CC[C@H](C(=O)O)C1=O

Energy above the relaxed shape: 1.135 eV

| atom | x (Å) | y (Å) | z (Å) | Fx (eV/Å) | Fy (eV/Å) | Fz (eV/Å) |
| --- | --- | --- | --- | --- | --- | --- |
| C1 | 1.407 | -0.287 | -2.594 | -0.034 | 0.017 | 0.018 |
| S2 | 1.595 | -0.843 | -0.893 | 0.094 | -0.021 | 0.060 |
| C3 | 1.100 | 0.661 | 0.003 | 0.536 | -0.303 | 0.406 |
| C4 | 1.208 | 0.391 | 1.502 | 0.075 | -0.008 | -0.063 |
| C5 | -0.033 | -0.455 | 1.831 | -0.105 | -0.007 | 0.019 |
| C6 | -1.121 | 0.124 | 0.933 | -0.045 | -0.384 | 0.697 |
| C7 | -2.218 | -0.843 | 0.520 | 0.254 | 0.025 | 0.261 |
| O8 | -2.441 | -1.859 | 1.114 | -0.069 | -0.008 | -0.087 |
| O9 | -2.949 | -0.458 | -0.534 | -0.041 | 0.114 | -0.204 |
| C10 | -0.386 | 0.767 | -0.236 | 7.551 | -6.903 | 13.403 |
| O11 | -0.864 | 1.205 | -1.086 | -8.158 | 7.618 | -14.613 |
| H12 | 1.705 | -1.125 | -3.218 | -0.010 | 0.007 | -0.014 |
| H13 | 2.058 | 0.561 | -2.792 | 0.007 | 0.003 | -0.011 |
| H14 | 0.375 | -0.022 | -2.808 | 0.025 | -0.013 | -0.036 |
| H15 | 1.656 | 1.518 | -0.369 | 0.004 | 0.022 | 0.001 |
| H16 | 2.140 | -0.103 | 1.769 | -0.006 | 0.001 | 0.031 |
| H17 | 1.168 | 1.344 | 2.032 | 0.005 | 0.007 | 0.015 |
| H18 | -0.299 | -0.414 | 2.883 | 0.027 | -0.009 | 0.032 |
| H19 | 0.127 | -1.500 | 1.571 | 0.008 | -0.004 | 0.005 |
| H20 | -1.629 | 0.958 | 1.431 | 0.015 | -0.014 | -0.009 |
| H21 | -2.531 | 0.318 | -0.947 | -0.133 | -0.139 | 0.088 |

NCC(O)(O)CF

Energy above the relaxed shape: 1.039 eV

| atom | x (Å) | y (Å) | z (Å) | Fx (eV/Å) | Fy (eV/Å) | Fz (eV/Å) |
| --- | --- | --- | --- | --- | --- | --- |
| N1 | 0.577 | -1.466 | -1.167 | 3.650 | -0.141 | -3.619 |
| C2 | 0.108 | -0.143 | -1.049 | -0.811 | 0.393 | 2.973 |
| C3 | -0.013 | 0.174 | 0.505 | -2.352 | -3.750 | -2.383 |
| O4 | -1.197 | -0.702 | 0.897 | 0.991 | 1.205 | 0.695 |
| O5 | 1.042 | -0.287 | 1.148 | 1.530 | 0.886 | 1.924 |
| C6 | -0.298 | 1.526 | 0.854 | -2.433 | 3.905 | -1.036 |
| F7 | 0.652 | 2.424 | 0.305 | -0.299 | -0.807 | 0.597 |
| H8 | 1.008 | -1.653 | -2.177 | -1.208 | 0.580 | 3.049 |
| H9 | -0.118 | -2.121 | -1.047 | -1.885 | -1.556 | 0.370 |
| H10 | -0.781 | 0.111 | -1.527 | -2.065 | -0.028 | -0.621 |
| H11 | 0.753 | 0.561 | -1.410 | 2.353 | 1.489 | -0.993 |
| H12 | -1.064 | -0.865 | 1.860 | -0.132 | 0.169 | -1.085 |
| H13 | 1.328 | -0.998 | 0.612 | 0.952 | -1.711 | -0.882 |
| H14 | -1.296 | 1.863 | 0.373 | 1.476 | -0.724 | 0.922 |
| H15 | -0.365 | 1.666 | 1.928 | 0.232 | 0.090 | 0.090 |

CS[C@@H]1C=C1P(C)C

Energy above the relaxed shape: 4.188 eV

| atom | x (Å) | y (Å) | z (Å) | Fx (eV/Å) | Fy (eV/Å) | Fz (eV/Å) |
| --- | --- | --- | --- | --- | --- | --- |
| C1 | 1.388 | -3.003 | -1.023 | -2.075 | -2.825 | -0.144 |
| S2 | -0.082 | -2.020 | -0.588 | 0.832 | 0.233 | -0.941 |
| C3 | 0.598 | -0.466 | -1.341 | -1.314 | -0.583 | 10.769 |
| C4 | 1.499 | 0.257 | -0.422 | 1.526 | 1.868 | -0.114 |
| C5 | 0.250 | 0.768 | -0.482 | 2.907 | -2.010 | -0.805 |
| P6 | -1.020 | 1.885 | -0.079 | 0.459 | 0.864 | 1.062 |
| C7 | -2.291 | 0.727 | 0.585 | 2.441 | -3.765 | 0.493 |
| C8 | -0.141 | 2.504 | 1.527 | -18.275 | -12.696 | 4.685 |
| H9 | 1.130 | -4.128 | -0.769 | 0.839 | 2.284 | -0.103 |
| H10 | 2.277 | -2.633 | -0.584 | 0.738 | 0.141 | 0.732 |
| H11 | 1.494 | -3.015 | -2.096 | 0.076 | 0.174 | -0.380 |
| H12 | 0.612 | -0.457 | -2.261 | 0.255 | 0.185 | -9.130 |
| H13 | 2.685 | 0.403 | -0.185 | -3.437 | -0.377 | -0.426 |
| H14 | -2.677 | -0.021 | -0.145 | 0.556 | 0.795 | -0.194 |
| H15 | -3.151 | 1.160 | 0.958 | -1.493 | 1.349 | 1.031 |
| H16 | -1.820 | -0.028 | 1.373 | -0.893 | 1.820 | -1.179 |
| H17 | 0.474 | 3.056 | 1.376 | 13.408 | 11.380 | -2.911 |
| H18 | -0.055 | 1.570 | 2.265 | 0.511 | 2.246 | -1.710 |
| H19 | -1.163 | 3.083 | 1.970 | 2.940 | -1.084 | -0.735 |

O=C1NC(=O)[C@@H](c2ccc(Cl)cc2)[C@@H]1F

Energy above the relaxed shape: 11.531 eV

| atom | x (Å) | y (Å) | z (Å) | Fx (eV/Å) | Fy (eV/Å) | Fz (eV/Å) |
| --- | --- | --- | --- | --- | --- | --- |
| O1 | -2.452 | 1.539 | -3.212 | -0.814 | 1.776 | -1.702 |
| C2 | -2.035 | 0.836 | -2.374 | 0.412 | 0.181 | 0.234 |
| N3 | -2.324 | -0.508 | -2.263 | -1.324 | -0.722 | -4.154 |
| C4 | -1.625 | -0.973 | -1.288 | 0.473 | -10.298 | 7.423 |
| O5 | -1.614 | -2.257 | -0.896 | 0.229 | 5.099 | -2.679 |
| C6 | -1.157 | 0.001 | -0.283 | 1.553 | 3.284 | 1.605 |
| C7 | 0.363 | -0.137 | 0.564 | -25.627 | 21.781 | 6.007 |
| C8 | 1.032 | -0.907 | 0.226 | 22.475 | -25.619 | -14.106 |
| C9 | 2.215 | -1.244 | 0.932 | 2.334 | -7.039 | -7.130 |
| C10 | 2.435 | -0.560 | 1.930 | 3.824 | 4.753 | 9.507 |
| Cl11 | 4.025 | -0.793 | 2.811 | -0.808 | 0.033 | -0.348 |
| C12 | 1.634 | 0.392 | 2.544 | -7.503 | -5.063 | -12.959 |
| C13 | 0.349 | 0.715 | 1.614 | 10.412 | -4.794 | 3.183 |
| C14 | -1.088 | 1.180 | -1.235 | -0.183 | 1.435 | 1.438 |
| F15 | -1.376 | 2.398 | -0.653 | -1.461 | 0.510 | 0.502 |
| H16 | -2.700 | -1.164 | -3.056 | 0.848 | 1.919 | 2.140 |
| H17 | -1.882 | 0.310 | 0.603 | 0.925 | -1.224 | -2.148 |
| H18 | 1.117 | -1.481 | -0.909 | -1.160 | 1.417 | 3.218 |
| H19 | 3.248 | -2.108 | 0.728 | -3.881 | 2.606 | -0.153 |
| H20 | 1.878 | 0.930 | 3.210 | 3.081 | 6.835 | 9.146 |
| H21 | -0.283 | 1.247 | 2.068 | -5.322 | 4.259 | 2.494 |
| H22 | -0.110 | 1.479 | -1.488 | 1.514 | -1.128 | -1.515 |

O=C(O)CSCS

Energy above the relaxed shape: 1.978 eV

| atom | x (Å) | y (Å) | z (Å) | Fx (eV/Å) | Fy (eV/Å) | Fz (eV/Å) |
| --- | --- | --- | --- | --- | --- | --- |
| O1 | 1.472 | 0.844 | -0.215 | -4.742 | 0.747 | 4.935 |
| C2 | 0.529 | 1.016 | 0.871 | 9.217 | -1.720 | -10.609 |
| O3 | 1.061 | 1.303 | 1.939 | -0.135 | 1.231 | 5.440 |
| C4 | -0.795 | 0.793 | 0.559 | -3.704 | 0.020 | 0.915 |
| S5 | -1.215 | -0.956 | 0.723 | -0.063 | -0.173 | 0.027 |
| C6 | -0.342 | -1.638 | -0.709 | 0.079 | 0.003 | -0.076 |
| S7 | -0.726 | -0.912 | -2.317 | -0.048 | -0.004 | 0.056 |
| H8 | 2.025 | 1.359 | 1.932 | -0.130 | -0.201 | -0.832 |
| H9 | -1.123 | 1.149 | -0.415 | 0.405 | 0.057 | 0.037 |
| H10 | -1.330 | 1.305 | 1.353 | -0.909 | -0.086 | -0.034 |
| H11 | 0.732 | -1.599 | -0.554 | 0.021 | 0.090 | 0.030 |
| H12 | -0.652 | -2.681 | -0.744 | -0.039 | 0.011 | 0.037 |
| H13 | 0.205 | 0.048 | -2.242 | 0.049 | 0.025 | 0.074 |

O=[N+]([O-])[C@@H](F)COC(F)(F)F

Energy above the relaxed shape: 0.155 eV

| atom | x (Å) | y (Å) | z (Å) | Fx (eV/Å) | Fy (eV/Å) | Fz (eV/Å) |
| --- | --- | --- | --- | --- | --- | --- |
| O1 | 1.688 | 1.860 | -0.518 | 0.122 | 0.455 | -0.723 |
| N2 | 1.494 | 1.339 | 0.552 | -0.180 | -1.461 | 0.445 |
| O3 | 1.373 | 1.849 | 1.627 | -0.055 | 0.819 | 0.781 |
| C4 | 1.403 | -0.188 | 0.515 | 0.468 | -0.097 | -0.652 |
| F5 | 1.333 | -0.690 | 1.760 | -0.033 | 0.287 | -0.173 |
| C6 | 0.222 | -0.578 | -0.334 | 0.480 | 1.445 | -0.479 |
| O7 | -0.914 | 0.048 | 0.233 | -0.569 | 0.256 | -0.147 |
| C8 | -2.090 | -0.203 | -0.414 | 2.194 | -2.164 | 0.095 |
| F9 | -3.033 | 0.405 | 0.191 | -1.123 | 0.576 | 0.520 |
| F10 | -2.289 | -1.557 | -0.399 | -0.485 | 0.698 | 0.086 |
| F11 | -2.045 | 0.123 | -1.689 | -0.139 | 0.493 | -0.481 |
| H12 | 2.339 | -0.491 | 0.023 | -0.292 | -0.005 | 0.261 |
| H13 | 0.152 | -1.630 | -0.363 | -0.289 | -1.229 | 0.158 |
| H14 | 0.405 | -0.205 | -1.352 | -0.098 | -0.073 | 0.309 |